## Deprotonation enthalpies (computed, isolated molecules, 298.15 K, from a machine-learned potential, ±0.5 kcal/mol)

### NC(=O)CC=CCC=O

ion formed	atom	deprotonation enthalpy (kcal/mol)
NC(=O)CC=C[CH-]C=O	C	339.6
NC(=O)[CH-]C=CCC=O	C	354.2
[NH-]C(=O)CC=CCC=O	N	356.4

### CC(=O)CC(=O)OCN

ion formed	atom	deprotonation enthalpy (kcal/mol)
CC(=O)[CH-]C(=O)OCN	C	341.3
[CH2-]C(=O)CC(=O)OCN	C	355.8

### CN(C)CC(=O)OCN

ion formed	atom	deprotonation enthalpy (kcal/mol)
CN(C)[CH-]C(=O)OCN	C	368.9

### C=NOC(=O)CSC

ion formed	atom	deprotonation enthalpy (kcal/mol)
C=NOC(=O)[CH-]SC	C	354.9

### C=CCNS(=O)(=O)CN

ion formed	atom	deprotonation enthalpy (kcal/mol)
C=CC[N-]S(=O)(=O)CN	N	341.6
C=CCNS(=O)(=O)C[NH-]	N	366.0
C=CCNS(=O)(=O)[CH-]N	C	368.6

### O=CCC=NCF

ion formed	atom	deprotonation enthalpy (kcal/mol)
O=C[CH-]C=NCF	C	337.8

### aniline (Nc1ccccc1)

ion formed	atom	deprotonation enthalpy (kcal/mol)
[NH-]c1ccccc1	N	367.5